**Bond strengths, calculated (gas phase, 298.15 K, some bonds left out, ±0.02 eV)**

CC1CCCC(C=O)N1:

| bond | radicals formed | bond dissociation enthalpy (eV) |
| --- | --- | --- |
| C-H | [CH2]C1CCCC(C=O)N1 + [H] (hydrogen atom) | 4.437 |
| C-H | CC1[CH]CCC(C=O)N1 + [H] (hydrogen atom) | 4.388 |
| C-H | CC1CC[CH]C(C=O)N1 + [H] (hydrogen atom) | 4.379 |
| C-H | CC1C[CH]CC(C=O)N1 + [H] (hydrogen atom) | 4.298 |
| N-H | CC1CCCC(C=O)[N]1 + [H] (hydrogen atom) | 4.150 |
| C-H | C[C]1CCCC(C=O)N1 + [H] (hydrogen atom) | 3.959 |
| C-H | CC1CCCC([C]=O)N1 + [H] (hydrogen atom) | 3.838 |
| C-C | [CH3] (methyl radical) + O=CC1CCC[CH]N1 | 3.694 |
| C-C | CC1CCC[CH]N1 + [CH]=O (formyl radical) | 3.317 |

CC1CCCC(CO)N1:

| bond | radicals formed | bond dissociation enthalpy (eV) |
| --- | --- | --- |
| O-H | CC1CCCC(C[O])N1 + [H] (hydrogen atom) | 4.570 |
| C-H | [CH2]C1CCCC(CO)N1 + [H] (hydrogen atom) | 4.433 |
| C-H | CC1CC[CH]C(CO)N1 + [H] (hydrogen atom) | 4.352 |
| C-H | CC1[CH]CCC(CO)N1 + [H] (hydrogen atom) | 4.336 |
| C-H | CC1C[CH]CC(CO)N1 + [H] (hydrogen atom) | 4.298 |
| C-O | [CH2]C1CCCC(C)N1 + [OH] (hydroxyl radical) | 4.164 |
| N-H | CC1CCCC(CO)[N]1 + [H] (hydrogen atom) | 4.114 |
| C-H | CC1CCCC([CH]O)N1 + [H] (hydrogen atom) | 4.079 |
| C-H | C[C]1CCCC(CO)N1 + [H] (hydrogen atom) | 3.977 |
| C-H | CC1CCC[C](CO)N1 + [H] (hydrogen atom) | 3.939 |
| C-C | [CH3] (methyl radical) + OCC1CCC[CH]N1 | 3.656 |
| C-C | CC1CCC[CH]N1 + [CH2]O | 3.549 |